# Calculated conformers of C=CCC(=O)C(=O)Cc1ccc(C)cc1 (gas phase, atoms numbered as in the SMILES, hydrogens last, from a machine-learned potential, ±0.4 kJ/mol)

conformer,shape,ΔE (kJ/mol)
1,C1-C2-C3-C4 99°; C2-C3-C4-O5 100°; C3-C4-C6-O7 -35°; C4-C6-C8-C9 -74°; C6-C8-C9-C10 94°,0.0
2,C1-C2-C3-C4 109°; C2-C3-C4-O5 -117°; C3-C4-C6-O7 31°; C4-C6-C8-C9 72°; C6-C8-C9-C10 80°,1.3
3,C1-C2-C3-C4 -129°; C2-C3-C4-O5 -4°; C3-C4-C6-O7 -17°; C4-C6-C8-C9 -76°; C6-C8-C9-C10 -78°,2.4
4,C1-C2-C3-C4 -129°; C2-C3-C4-O5 -5°; C3-C4-C6-O7 -15°; C4-C6-C8-C9 -76°; C6-C8-C9-C10 -77°,2.5
5,C1-C2-C3-C4 128°; C2-C3-C4-O5 5°; C3-C4-C6-O7 20°; C4-C6-C8-C9 75°; C6-C8-C9-C10 -98°,2.6